Proton affinities, calculated (isolated molecules, 298.15 K, ±2 kJ/mol)

CN(C)CC(C)(C)Br:

| ion formed | atom | proton affinity (kJ/mol) |
| --- | --- | --- |
| C[NH+](C)CC(C)(C)Br | N | 960.4 |

CN(C)CC(C)(C)C:

| ion formed | atom | proton affinity (kJ/mol) |
| --- | --- | --- |
| C[NH+](C)CC(C)(C)C | N | 970.5 |

CN(C)CC(C)(C)C(=O)O:

| ion formed | atom | proton affinity (kJ/mol) |
| --- | --- | --- |
| C[NH+](C)CC(C)(C)C(=O)O | N | 977.5 |

CN(C)CC(C)(C)C(N)=O:

| ion formed | atom | proton affinity (kJ/mol) |
| --- | --- | --- |
| C[NH+](C)CC(C)(C)C(N)=O | N | 1001.7 |

CN(C)CC(C)(C)CO:

| ion formed | atom | proton affinity (kJ/mol) |
| --- | --- | --- |
| C[NH+](C)CC(C)(C)CO | N | 993.8 |

CN(C)CC(C)(C)Cc1ccccc1:

| ion formed | atom | proton affinity (kJ/mol) |
| --- | --- | --- |
| C[NH+](C)CC(C)(C)Cc1ccccc1 | N | 996.2 |

CN(C)CC(C)(C)N:

| ion formed | atom | proton affinity (kJ/mol) |
| --- | --- | --- |
| C[NH+](C)CC(C)(C)N | N | 997.2 |
| CN(C)CC(C)(C)[NH3+] | N | 969.6 |

CN(C)CC(C)(C)S(C)(=O)=O:

| ion formed | atom | proton affinity (kJ/mol) |
| --- | --- | --- |
| C[NH+](C)CC(C)(C)S(C)(=O)=O | N | 980.1 |

COC(=O)C(C)(C)C:

| ion formed | atom | proton affinity (kJ/mol) |
| --- | --- | --- |
| COC(=[OH+])C(C)(C)C | O | 845.0 |

COC(=O)C(C)(C)CC#N:

| ion formed | atom | proton affinity (kJ/mol) |
| --- | --- | --- |
| COC(=[OH+])C(C)(C)CC#N | O | 826.8 |
| COC(=O)C(C)(C)CC#[NH+] | N | 825.9 |
| C[OH+]C(=O)C(C)(C)CC#N | O | 761.9 |

COC(=O)C(C)(C)CC(F)(F)F:

| ion formed | atom | proton affinity (kJ/mol) |
| --- | --- | --- |
| COC(=[OH+])C(C)(C)CC(F)(F)F | O | 821.9 |
| C[OH+]C(=O)C(C)(C)CC(F)(F)F | O | 750.4 |

COC(=O)C(C)(C)CC=O:

| ion formed | atom | proton affinity (kJ/mol) |
| --- | --- | --- |
| COC(=[OH+])C(C)(C)CC=O | O | 886.7 |